# Calculated bonds broken and formed (isolated molecules, 298.15 K, bond dissociation enthalpies in kJ/mol, machine-learned potential, ±2 kJ/mol)

Nc1cccc(NC(=O)CBr)c1 + ClCl -> Cl + Nc1cccc(NC(=O)CBr)c1Cl: ΔH -125.0 kJ/mol
  broken: H-C in Nc1cccc(NC(=O)CBr)c1 476.5, Cl-Cl in ClCl 242.0
  formed: H-Cl in Cl 431.1, C-Cl in Nc1cccc(NC(=O)CBr)c1Cl 412.4